**Calculated bond dissociation enthalpy by substituent (gas phase, 298.15 K, ±3 kJ/mol)**

substituent      molecule               product                         bond dissociation enthalpy (kJ/mol)
carbamoyl        NC(=O)CCCCCCc1ccccc1   NC(=O)CC[CH]CCCc1ccccc1 + [H]   413
fluoro           FCCCCCCc1ccccc1        FCC[CH]CCCc1ccccc1 + [H]        410
chloro           ClCCCCCCc1ccccc1       ClCC[CH]CCCc1ccccc1 + [H]       415
acetyl           CC(=O)CCCCCCc1ccccc1   CC(=O)CC[CH]CCCc1ccccc1 + [H]   412
methoxycarbonyl  COC(=O)CCCCCCc1ccccc1  COC(=O)CC[CH]CCCc1ccccc1 + [H]  405